# Effects of one substituent (computed, gas phase, 298.15 K, ±3 kJ/mol)

## Bond dissociation enthalpy

substituent: molecule; product; bond dissociation enthalpy (kJ/mol)
isopropyl: CC(C)CC(C)(C)c1ccccc1; C[C](CC(C)C)c1ccccc1 + [CH3]; 307.8
trifluoromethyl: CC(C)(CC(F)(F)F)c1ccccc1; [CH3] + C[C](CC(F)(F)F)c1ccccc1; 309.8
aminomethyl: CC(C)(CCN)c1ccccc1; [CH3] + C[C](CCN)c1ccccc1; 312.9
methylthio: CSCC(C)(C)c1ccccc1; CSC[C](C)c1ccccc1 + [CH3]; 313.0
benzyl: CC(C)(CCc1ccccc1)c1ccccc1; [CH3] + C[C](CCc1ccccc1)c1ccccc1; 314.0
formyl: CC(C)(CC=O)c1ccccc1; [CH3] + C[C](CC=O)c1ccccc1; 315.3
mercapto: CC(C)(CS)c1ccccc1; [CH3] + C[C](CS)c1ccccc1; 316.2
carbamoyl: CC(C)(CC(N)=O)c1ccccc1; [CH3] + C[C](CC(N)=O)c1ccccc1; 316.3
chloro: CC(C)(CCl)c1ccccc1; [CH3] + C[C](CCl)c1ccccc1; 316.3
ethyl: CCCC(C)(C)c1ccccc1; CCC[C](C)c1ccccc1 + [CH3]; 316.4
carboxy: CC(C)(CC(=O)O)c1ccccc1; [CH3] + C[C](CC(=O)O)c1ccccc1; 316.5
vinyl: C=CCC(C)(C)c1ccccc1; C=CC[C](C)c1ccccc1 + [CH3]; 318.5
cyclopropyl: CC(C)(CC1CC1)c1ccccc1; [CH3] + C[C](CC1CC1)c1ccccc1; 318.7
phenyl: CC(C)(Cc1ccccc1)c1ccccc1; [CH3] + C[C](Cc1ccccc1)c1ccccc1; 319.7
acetoxy: CC(=O)OCC(C)(C)c1ccccc1; C[C](COC(C)=O)c1ccccc1 + [CH3]; 322.7
amino: CC(C)(CN)c1ccccc1; [CH3] + C[C](CN)c1ccccc1; 323.0
methoxy: COCC(C)(C)c1ccccc1; COC[C](C)c1ccccc1 + [CH3]; 323.2
ethynyl: C#CCC(C)(C)c1ccccc1; C#CC[C](C)c1ccccc1 + [CH3]; 324.2
fluoro: CC(C)(CF)c1ccccc1; [CH3] + C[C](CF)c1ccccc1; 325.3
cyano: CC(C)(CC#N)c1ccccc1; [CH3] + C[C](CC#N)c1ccccc1; 326.9

## Hydrolysis of the C(=O)-N bond with O

substituent: molecule; product; reaction enthalpy (kJ/mol)
carboxy: CN(CC(=O)O)C(=O)CCCO; CNCC(=O)O + O=C(O)CCCO; 26.5
dimethylphosphino: CN(CP(C)C)C(=O)CCCO; CNCP(C)C + O=C(O)CCCO; 26.7
methyl: CCN(C)C(=O)CCCO; CCNC + O=C(O)CCCO; 27.5
H: CN(C)C(=O)CCCO; CNC + O=C(O)CCCO; 28.1
2-furyl: CN(Cc1ccco1)C(=O)CCCO; CNCc1ccco1 + O=C(O)CCCO; 31.2
4-nitrophenyl: CN(Cc1ccc([N+](=O)[O-])cc1)C(=O)CCCO; CNCc1ccc([N+](=O)[O-])cc1 + O=C(O)CCCO; 31.5